One bond to hydrogen stretched or pressed, calculated positions (Å) and forces (meV/Å, ±9). Atoms in the order of the SMILES, hydrogens last

molecule               bond    relaxed length (Å)  length (Å)  force on H, away from its neighbour (meV/Å)  energy above the relaxed shape (meV)
N#CCc1cccc(/C=C\Br)c1  C3–H13  1.090               1.418       -4405                                        981

## N#CCc1cccc(/C=C\Br)c1

Positions:
N1 -0.920 3.483 -2.003
C2 0.034 2.884 -1.745
C3 1.225 2.106 -1.410
C4 0.933 0.878 -0.573
C5 2.008 0.132 -0.092
C6 1.774 -1.002 0.673
C7 0.478 -1.411 0.963
C8 -0.612 -0.680 0.482
C9 -2.020 -1.007 0.717
C10 -2.638 -2.070 1.238
Br11 -1.863 -3.648 1.909
C12 -0.360 0.471 -0.281
H13 2.127 2.957 -0.723
H14 1.710 1.816 -2.343
H15 3.021 0.441 -0.311
H16 2.610 -1.574 1.051
H17 0.324 -2.290 1.565
H18 -2.711 -0.238 0.384
H19 -3.713 -2.106 1.306
H20 -1.198 1.051 -0.648

Forces:
N1 -67 16 -30
C2 376 32 205
C3 2107 2098 1800
C4 190 261 60
C5 -2 -81 5
C6 33 8 -21
C7 -16 20 -19
C8 5 -21 -10
C9 -14 33 -20
C10 21 -22 18
Br11 -5 6 -10
C12 1 26 2
H13 -2812 -2594 -2184
H14 209 197 167
H15 1 22 12
H16 -8 5 0
H17 -6 -6 12
H18 12 -12 9
H19 -16 7 -1
H20 -10 8 4